# Calculated bonds broken and formed (isolated molecules, 298.15 K, bond dissociation enthalpies in kcal/mol, ±0.5 kcal/mol)

NCCC(O)CC(F)(F)F + [H][H] → FC(F)F + CC(O)CCN; broken C-C in NCCC(O)CC(F)(F)F 100.7, H-H in [H][H] 104.1; formed C-H in FC(F)F 106.6, C-H in CC(O)CCN 102.6; ΔH 204.8 - 209.2 = -4.4 kcal/mol

NCCC(O)CC1CC1 + F → OC(CCF)CC1CC1 + N; broken C-N in NCCC(O)CC1CC1 87.6, F-H in F 136.3; formed C-F in OC(CCF)CC1CC1 113.1, N-H in N 107.2; ΔH 223.9 - 220.3 = 3.6 kcal/mol

NCCC(O)COO + OO → OCC(O)COO + NCO; broken C-C in NCCC(O)COO 84.8, O-O in OO 50.1; formed C-O in OCC(O)COO 97.0, C-O in NCO 92.4; ΔH 134.9 - 189.4 = -54.5 kcal/mol